Calculated geometry and vibrations (gas phase, Å, at the energy minimum)

**CC(C)/C=C/c1cccc(-c2cccs2)c1, C15H16S**

32
C15H16S
C 0.7917 0.2104 5.8831
H 2.2496 1.1462 4.5094
H -2.5338 -0.7352 -2.8977
H -0.9361 -0.9848 6.5393
C 0.7569 -0.0999 3.5737
C -0.6402 -0.3304 -1.1753
C 0.1289 -0.2167 1.1629
H -2.6602 1.7411 -3.1032
H 2.0253 0.1994 -1.6105
H 1.1436 0.5952 6.8276
C 1.0975 -0.0220 2.1499
C -1.7401 -0.2004 -3.4258
C 2.7259 0.3475 0.4060
H 0.2585 0.5316 -2.8684
H -1.5399 -0.8005 -0.7895
C -1.2691 -1.0575 -4.5994
H -1.5221 1.6947 -4.4501
C -2.2970 1.1304 -3.9284
H 3.7454 0.5532 0.1110
C 0.4350 -0.1289 -0.1958
H -0.8951 -0.4184 1.4543
C -0.2959 -0.6062 5.7611
C 1.3938 0.4998 4.6310
H -0.4647 -0.5528 -5.1377
H -0.8947 -2.0216 -4.2584
H 3.1793 0.3798 2.5031
H -2.0834 -1.2313 -5.3030
C 2.4080 0.2578 1.7558
C 1.7544 0.1526 -0.5652
C -0.6158 0.0284 -2.4631
H -3.1191 0.9656 -4.6250
S -0.5865 -1.0273 4.1288

Vibrational wavenumbers, cm⁻¹: 17, 30, 57, 78, 86, 106, 136, 227, 228, 242, 257, 265, 304, 320, 372, 400, 421, 458, 496, 519, 572, 616, 623, 631, 701, 706, 707, 764, 799, 842, 851, 856, 871, 886, 912, 916, 919, 931, 969, 973, 988, 995, 1014, 1018, 1072, 1100, 1115, 1134, 1166, 1190, 1203, 1216, 1249, 1276, 1306, 1314, 1330, 1346, 1351, 1377, 1388, 1400, 1418, 1453, 1480, 1494, 1496, 1508, 1517, 1527, 1573, 1627, 1649, 1706, 3028, 3030, 3035, 3100, 3106, 3116, 3118, 3126, 3137, 3165, 3182, 3194, 3205, 3212, 3226, 3256
Zero-point energy: 695.6 kJ/mol
Entropy at 298.15 K (vibrations below 60 cm^-1 counted as 60): 524.4 J/(mol K)
Rotational constants (GHz): 1.132, 0.183, 0.165

**CC(C)/C=C\c1cccc(-c2cccs2)c1, C15H16S**

32
C15H16S
C -1.1530 -0.8521 -1.1221
C -0.3562 -1.9326 -1.7284
H -2.6109 -0.8594 -2.6977
H -2.9872 2.1922 2.7089
H 2.0803 -1.7357 0.7332
H 1.4066 -2.8765 -2.2813
H 2.4316 -0.2680 -3.3144
C 0.9806 -2.0043 -1.7924
C 0.1241 2.1571 3.9091
H -1.6345 3.0381 4.7950
H 1.4629 -0.0797 -1.0353
C -2.6816 1.2221 -0.0216
C -2.3122 -0.4053 -1.7622
H 0.9002 2.3670 4.6248
S 0.4854 1.2944 2.4770
H 3.4939 -1.5646 -2.7615
H -0.9278 -2.7262 -2.1969
C -0.8018 -0.2734 0.0979
H 3.2735 -2.4437 -0.3528
C 2.7479 -1.5209 -0.1008
C -3.0652 0.6266 -1.2159
H 3.6917 0.0670 -2.1208
H -3.2554 2.0440 0.3830
H -3.9494 0.9772 -1.7295
C 2.9562 -0.6679 -2.4478
H 3.4879 -0.7921 0.2310
C -1.5475 0.7664 0.6565
C -1.9258 2.0456 2.8389
C -1.1497 1.3687 1.9320
C -1.1973 2.4964 3.9708
C 1.9839 -0.9961 -1.3161
H 0.0488 -0.6642 0.6395

Vibrational wavenumbers, cm⁻¹: 25, 36, 56, 67, 104, 115, 171, 210, 226, 250, 266, 296, 316, 333, 391, 394, 439, 478, 514, 525, 577, 619, 628, 685, 691, 705, 714, 763, 763, 815, 821, 842, 868, 889, 915, 919, 926, 938, 953, 976, 992, 999, 1014, 1020, 1071, 1100, 1111, 1137, 1142, 1188, 1196, 1204, 1243, 1268, 1290, 1319, 1337, 1347, 1358, 1380, 1400, 1417, 1444, 1454, 1482, 1492, 1496, 1508, 1515, 1522, 1574, 1622, 1650, 1692, 3026, 3029, 3060, 3099, 3106, 3110, 3117, 3123, 3153, 3177, 3189, 3190, 3203, 3212, 3226, 3256
Zero-point energy: 696.7 kJ/mol
Entropy at 298.15 K (vibrations below 60 cm^-1 counted as 60): 517.7 J/(mol K)
Rotational constants (GHz): 0.673, 0.327, 0.233